Heats of reaction, computed (isolated molecules, 298.15 K, machine-learned potential, ±3 kJ/mol)

reaction: type | reaction enthalpy (kJ/mol) | ΔG (kJ/mol)
CCC1CC(CO)CCC1=O + ClCl (chlorine) → CCC1C(=O)CCC(CO)C1Cl + Cl (hydrogen chloride): chlorination of a saturated carbon | -130.6 | -127.0
CCC1CC(CO)CCC1=O + C#N (hydrogen cyanide) → CCC1CC(CO)CCC1(O)C#N: addition of hydrogen cyanide to the carbonyl group | -51.0 | -3.6
CCC1CC(Cl)CCC1=O + CN (methylamine) → CCC1CC(Cl)CCC1=NC + O (water): imine formation with methylamine | 0.5 | 5.3
CCC1CC(Cl)CCC1=O + C (methane) → CC (ethane) + CC1CC(Cl)CCC1=O: exchange of groups with methane | 9.9 | 5.7
CCC1CC(N(C)C)CCC1=O + CO (methanol) → CCC1CC(N(C)C)CCC1(O)OC: addition of methanol to the carbonyl group | -35.7 | 18.7
CCC1CC(N(C)C)CCC1=O + [H][H] (hydrogen) → CCC1CC(N(C)C)CCC1O: hydrogenation of the C=O bond | -57.6 | -20.3
CCC1CC(N)CCC1=O + ClCl (chlorine) → CC(Cl)C1CC(N)CCC1=O + Cl (hydrogen chloride): chlorination of a saturated carbon | -131.4 | -127.9
CCC1CC(N)CCC1=O + CN (methylamine) → CCC1CC(N)CCC1=NC + O (water): imine formation with methylamine | 1.7 | 6.0